Effects of one substituent, calculated (isolated molecules, 298.15 K, machine-learned potential, ±0.02 eV)

Bond dissociation enthalpy:

| substituent | molecule | product | bond dissociation enthalpy (eV) |
| --- | --- | --- | --- |
| benzyl | COC(=O)CS(=O)(=O)NCCc1ccccc1 | COC(=O)[CH]S(=O)(=O)NCCc1ccccc1 + [H] | 4.229 |
| phenyl | COC(=O)CS(=O)(=O)NCc1ccccc1 | COC(=O)[CH]S(=O)(=O)NCc1ccccc1 + [H] | 4.249 |
| acetyl | COC(=O)CS(=O)(=O)NCC(C)=O | COC(=O)[CH]S(=O)(=O)NCC(C)=O + [H] | 4.262 |
| ethynyl | C#CCNS(=O)(=O)CC(=O)OC | C#CCNS(=O)(=O)[CH]C(=O)OC + [H] | 4.272 |
| carbamoyl | COC(=O)CS(=O)(=O)NCC(N)=O | COC(=O)[CH]S(=O)(=O)NCC(N)=O + [H] | 4.273 |
| carboxy | COC(=O)CS(=O)(=O)NCC(=O)O | COC(=O)[CH]S(=O)(=O)NCC(=O)O + [H] | 4.278 |
| nitro | COC(=O)CS(=O)(=O)NC[N+](=O)[O-] | COC(=O)[CH]S(=O)(=O)NC[N+](=O)[O-] + [H] | 4.278 |
| H | CNS(=O)(=O)CC(=O)OC | CNS(=O)(=O)[CH]C(=O)OC + [H] | 4.283 |
| isopropyl | COC(=O)CS(=O)(=O)NCC(C)C | COC(=O)[CH]S(=O)(=O)NCC(C)C + [H] | 4.283 |
| amino | COC(=O)CS(=O)(=O)NCN | COC(=O)[CH]S(=O)(=O)NCN + [H] | 4.288 |
| aminomethyl | COC(=O)CS(=O)(=O)NCCN | COC(=O)[CH]S(=O)(=O)NCCN + [H] | 4.294 |
| fluoro | COC(=O)CS(=O)(=O)NCF | COC(=O)[CH]S(=O)(=O)NCF + [H] | 4.311 |

Deprotonation enthalpy:

| substituent | molecule | product | deprotonation enthalpy (eV) |
| --- | --- | --- | --- |
| carbamoyl | NC(=O)C(N)C(=O)OCCO | [NH-]C(C(N)=O)C(=O)OCCO | 15.687 |
| ethynyl | C#CC(N)C(=O)OCCO | C#CC([NH-])C(=O)OCCO | 15.783 |
| hydroxy | NC(O)C(=O)OCCO | [NH-]C(O)C(=O)OCCO | 15.818 |
| isopropyl | CC(C)C(N)C(=O)OCCO | CC(C)C([NH-])C(=O)OCCO | 15.926 |
| acetamido | CC(=O)NC(N)C(=O)OCCO | CC(=O)NC([NH-])C(=O)OCCO | 15.948 |
| cyano | N#CC(N)C(=O)OCCO | N#CC([NH-])C(=O)OCCO | 15.952 |
| vinyl | C=CC(N)C(=O)OCCO | C=CC([NH-])C(=O)OCCO | 15.985 |
| methoxy | COC(N)C(=O)OCCO | COC([NH-])C(=O)OCCO | 16.172 |
| acetyl | CC(=O)C(N)C(=O)OCCO | CC(=O)C([NH-])C(=O)OCCO | 16.236 |
| H | NCC(=O)OCCO | [NH-]CC(=O)OCCO | 16.257 |
| dimethylamino | CN(C)C(N)C(=O)OCCO | CN(C)C([NH-])C(=O)OCCO | 16.273 |
| methyl | CC(N)C(=O)OCCO | CC([NH-])C(=O)OCCO | 16.478 |

Hydration of the carbonyl group with O:

| substituent | molecule | product | reaction enthalpy (eV) |
| --- | --- | --- | --- |
| carboxymethyl | CC(C=O)CCC(=O)O | CC(CCC(=O)O)C(O)O | -0.432 |
| carbamoyl | CC(C=O)CC(N)=O | CC(CC(N)=O)C(O)O | -0.403 |
| fluoro | CC(C=O)CF | CC(CF)C(O)O | -0.390 |
| methoxymethyl | COCCC(C)C=O | COCCC(C)C(O)O | -0.369 |
| bromo | CC(C=O)CBr | CC(CBr)C(O)O | -0.354 |
| hydroxy | CC(C=O)CO | CC(CO)C(O)O | -0.346 |
| 4-cyanophenyl | CC(C=O)Cc1ccc(C#N)cc1 | CC(Cc1ccc(C#N)cc1)C(O)O | -0.320 |
| silyl | CC(C=O)C[SiH3] | CC(C[SiH3])C(O)O | -0.316 |
| H | CC(C)C=O | CC(C)C(O)O | -0.309 |
| fluoromethyl | CC(C=O)CCF | CC(CCF)C(O)O | -0.282 |
| cyanomethyl | CC(C=O)CCC#N | CC(CCC#N)C(O)O | -0.270 |
| hydroxymethyl | CC(C=O)CCO | CC(CCO)C(O)O | -0.260 |